Enthalpies of isomers (computed, gas phase, 298.15 K, from a machine-learned potential, ±1.2 kJ/mol)

C14H23ClS2:

isomer	relative enthalpy (kJ/mol)
CS[C@H]1CC[C@]2(Cl)CCSC[C@@]23CCCC[C@H]13	0
CS[C@H]1CC[C@@]2(Cl)CCSC[C@]23CCCC[C@@H]13	4
CS[C@H]1CC[C@@]2(Cl)CCSC[C@]23CCCC[C@H]13	24
CS[C@H]1CC[C@]2(Cl)CCSC[C@@]23CCCC[C@@H]13	53

C16H23N:

isomer	relative enthalpy (kJ/mol)
C#C[C@H]1NCCCCC[C@@H]1C#CC1CCCC1	0
C#C[C@H]1NCCCCC[C@H]1C#CC1CCCC1	3

C10H14N4O4:

isomer	relative enthalpy (kJ/mol)
CO[C@H]1CC[C@H](Oc2ncc(NC(C)=O)nn2)O1	0
CO[C@H]1CC[C@@H](Oc2ncc(NC(C)=O)nn2)O1	4

C17H19F3N2O:

isomer	relative enthalpy (kJ/mol)
NCc1ccc(/C=C/C#C[C@@H]2CC[C@H](OC(F)(F)F)CC2)nc1	0
NCc1ccc(/C=C/C#C[C@@H]2CC[C@@H](OC(F)(F)F)CC2)nc1	5
NCc1ccc(/C=C\C#C[C@@H]2CC[C@H](OC(F)(F)F)CC2)nc1	7